**Enthalpies of isomers (calculated, isolated molecules, 298.15 K, from a machine-learned potential, ±1.4 kJ/mol)**

**C4H7ClO4**

isomer: relative enthalpy (kJ/mol)
- O=C(OCCl)[C@H](O)CO: 2
- O=C(OCCO)[C@H](O)Cl: 0

**C7H8N2O4**

- CC(=O)[C@H]1C(=O)NC(=O)[C@H]1C(N)=O: 7
- CC(=O)[C@H]1C(=O)NC(=O)[C@@H]1C(N)=O: 0

**C5H3NO**

- N#C/C=C\C=C=O: 42
- C#C[C@H]1O[C@@H]1C#N: 242
- 2-cyanofuran, N#Cc1ccco1: 0
- C#Cc1ncco1: 124